## Electron affinities of radicals (calculated, gas phase, 298.15 K, ±0.5 kcal/mol)

radical: anion; electron affinity (kcal/mol)
CC(=O)[C]1CCN(C)C1: CC(=O)[C-]1CCN(C)C1; 35.4
[CH2]C(=O)C1CCN(C)C1: [CH2-]C(=O)C1CCN(C)C1; 45.5